**Enthalpies of homolysis, computed (gas phase, 298.15 K, some bonds left out, from a machine-learned potential, ±0.5 kcal/mol)**

**BrC1CCCC1c1ccccc1**

bond: radicals formed, enthalpy of homolysis (kcal/mol)
C-Br: bromine atom ([Br]) + [CH]1CCCC1c1ccccc1, 68.3
C-H: BrC1CCC[C]1c1ccccc1 + hydrogen atom ([H]), 80.6
C-H: BrC1[CH]CCC1c1ccccc1 + hydrogen atom ([H]), 94.1
C-C: BrC1[CH]CCC1 + phenyl radical ([c]1ccccc1), 95.4
C-H: Br[C]1CCCC1c1ccccc1 + hydrogen atom ([H]), 96.1
C-H: BrC1CC[CH]C1c1ccccc1 + hydrogen atom ([H]), 96.7
C-H: BrC1C[CH]CC1c1ccccc1 + hydrogen atom ([H]), 97.2
C-H: BrC1CCCC1c1[c]cccc1 + hydrogen atom ([H]), 112.0
C-H: BrC1CCCC1c1cc[c]cc1 + hydrogen atom ([H]), 112.4
C-H: BrC1CCCC1c1c[c]ccc1 + hydrogen atom ([H]), 112.6

**CC(=O)CNC(=O)C(N)C=O**

C-C: CC(=O)CN[C]=O + N[CH]C=O, 65.9
C-C: CC(=O)CNC(=O)[CH]N + formyl radical ([CH]=O), 67.8
C-H: CC(=O)CNC(=O)[C](N)C=O + hydrogen atom ([H]), 72.7
C-C: acetyl radical (C[C]=O) + [CH2]NC(=O)C(N)C=O, 77.1
C-N: CC(=O)CNC(=O)[CH]C=O + amino radical ([NH2]), 79.8
C-H: CC(=O)[CH]NC(=O)C(N)C=O + hydrogen atom ([H]), 82.0
C-C: methyl radical ([CH3]) + NC(C=O)C(=O)NC[C]=O, 86.3
C-H: CC(=O)CNC(=O)C(N)[C]=O + hydrogen atom ([H]), 93.1
C-N: [CH2]C(C)=O + [NH]C(=O)C(N)C=O, 96.1
C-H: [CH2]C(=O)CNC(=O)C(N)C=O + hydrogen atom ([H]), 96.3
N-H: CC(=O)CNC(=O)C([NH])C=O + hydrogen atom ([H]), 102.0
C-N: CC(=O)C[NH] + NC([C]=O)C=O, 102.1
N-H: CC(=O)C[N]C(=O)C(N)C=O + hydrogen atom ([H]), 114.3

**O=P(O)(O)OCC(O)F**

C-C: [CH2]OP(=O)(O)O + O[CH]F, 93.8
C-O: [O]P(=O)(O)O + [CH2]C(O)F, 95.8
C-H: O=P(O)(O)OC[C](O)F + hydrogen atom ([H]), 97.0
C-H: O=P(O)(O)O[CH]C(O)F + hydrogen atom ([H]), 98.0
C-O: O=P(O)(O)OC[CH]F + hydroxyl radical ([OH]), 107.1
O-H: [O]C(F)COP(=O)(O)O + hydrogen atom ([H]), 107.6
C-F: O=P(O)(O)OC[CH]O + fluorine atom ([F]), 113.2
O-P: O=[P](O)O + [O]CC(O)F, 114.5
O-P: O=[P](O)OCC(O)F + hydroxyl radical ([OH]), 124.8

**CC(=O)Oc1nc(C=O)cs1**

C-O: acetyl radical (C[C]=O) + [O]c1nc(C=O)cs1, 66.2
C-H: CC(=O)Oc1nc([C]=O)cs1 + hydrogen atom ([H]), 92.5
C-C: methyl radical ([CH3]) + O=[C]Oc1nc(C=O)cs1, 95.0
C-O: CC([O])=O + O=Cc1cs[c]n1, 97.9
C-H: [CH2]C(=O)Oc1nc(C=O)cs1 + hydrogen atom ([H]), 98.7
C-C: CC(=O)Oc1n[c]cs1 + formyl radical ([CH]=O), 100.8
C-H: CC(=O)Oc1nc(C=O)[c]s1 + hydrogen atom ([H]), 119.9

**C#Cc1cc(C(C)=O)[nH]n1**

C-C: C#Cc1cc([C]=O)[nH]n1 + methyl radical ([CH3]), 88.5
C-H: C#Cc1cc(C([CH2])=O)[nH]n1 + hydrogen atom ([H]), 96.2
N-H: C#CC1=N[N]C(C(C)=O)=C1 + hydrogen atom ([H]), 106.2
C-C: C#Cc1c[c][nH]n1 + acetyl radical (C[C]=O), 107.0
C-H: C#Cc1[c]c(C(C)=O)[nH]n1 + hydrogen atom ([H]), 121.3
C-H: [C]#Cc1cc(C(C)=O)[nH]n1 + hydrogen atom ([H]), 131.5
C-C: [C]#C + CC(=O)c1c[c]n[nH]1, 143.7